Geometry and vibrations of CCc1cc(-c2cccs2)on1, C9H9NOS (computed, isolated molecules, Å, at the energy minimum)

21
CCc1cc(-c2cccs2)on1 C9H9NOS
H 3.0001 2.1674 -1.1854
H -1.8790 -4.5912 1.6115
C -1.0012 -1.5888 0.4409
H -0.3347 -2.5479 2.2513
H 2.4609 3.7246 -1.8202
C 0.6904 1.6159 0.2470
H -0.6240 0.7869 -1.3843
C 2.1250 2.7560 -1.4550
C -1.7797 -3.6957 1.0189
C -0.1711 0.6967 -0.4131
H 1.6149 2.2448 -2.2707
C -2.4454 -3.4944 -0.1571
H -3.1345 -4.1551 -0.6547
C -0.2864 -0.3330 0.4669
C -0.9491 -2.5999 1.3664
H 1.7289 3.4146 0.5667
S -2.0699 -1.9762 -0.8497
H 0.3548 3.5575 -0.5198
N 1.0589 1.1679 1.4207
O 0.4391 -0.0759 1.5704
C 1.2021 2.9255 -0.2507

Harmonic vibrations (cm^-1): 27, 52, 80, 104, 159, 212, 272, 319, 330, 428, 441, 496, 576, 631, 669, 687, 711, 717, 765, 792, 801, 856, 868, 922, 923, 946, 976, 1015, 1052, 1072, 1086, 1102, 1104, 1186, 1260, 1284, 1320, 1355, 1378, 1417, 1459, 1468, 1491, 1507, 1511, 1522, 1567, 1659, 3044, 3056, 3105, 3126, 3131, 3223, 3236, 3257, 3265
Zero-point energy: 101.5 kcal/mol
Entropy at 298.15 K (vibrations below 60 cm^-1 counted as 60): 436.1 J/(mol K)
Rotational constants (GHz): 2.368, 0.419, 0.368